Bonds broken and formed, calculated (isolated molecules, 298.15 K, bond dissociation enthalpies in kcal/mol, machine-learned potential, ±0.5 kcal/mol)

CCc1nc(S)co1 + chloromethane (CCl) -> methane (C) + CCc1nc(S)c(Cl)o1; broken H-C in CCc1nc(S)co1 122.0, C-Cl in chloromethane (CCl) 83.6; formed H-C in methane (C) 104.7, C-Cl in CCc1nc(S)c(Cl)o1 102.3; ΔH 205.6 - 207.0 = -1.4 kcal/mol

CN(C)c1coc(N)n1 + hydrogen ([H][H]) -> dimethylamine (CNC) + Nc1ncco1; broken N-C in CN(C)c1coc(N)n1 103.6, H-H in hydrogen ([H][H]) 104.1; formed N-H in dimethylamine (CNC) 93.8, C-H in Nc1ncco1 118.8; ΔH 207.7 - 212.6 = -4.9 kcal/mol